## Conformers (calculated, gas phase, atoms numbered as in the SMILES, hydrogens last, ±0.004 eV)

### O=C(Nc1ccc2nccnc2c1)[C@H]1CCCN1C(F)F

| conformer | shape | relative energy (eV) |
| --- | --- | --- |
| 1 | O1-C2-N3-C4 1°; C2-N3-C4-C5 -2°; O1-C2-C14-C15 59°; C17-N18-C19-F20 171°; hydrogen bond N3-H···N18 2.09 Å | 0.000 |
| 2 | O1-C2-N3-C4 1°; C2-N3-C4-C5 180°; O1-C2-C14-C15 58°; C17-N18-C19-F20 170°; hydrogen bond N3-H···N18 2.11 Å | 0.005 |
| 3 | O1-C2-N3-C4 -3°; C2-N3-C4-C5 10°; O1-C2-C14-C15 65°; C17-N18-C19-F20 -59°; hydrogen bond N3-H···N18 2.08 Å | 0.011 |
| 4 | O1-C2-N3-C4 1°; C2-N3-C4-C5 -1°; O1-C2-C14-C15 44°; C17-N18-C19-F20 66°; hydrogen bond N3-H···N18 2.09 Å | 0.073 |

### O=C(Nc1ccc2ncsc2c1)C1CCCCC1

| conformer | shape | relative energy (eV) |
| --- | --- | --- |
| 1 | O1-C2-N3-C4 -3°; C2-N3-C4-C5 -178°; O1-C2-C13-C14 -50°; C2 on C13 equatorial | 0.000 |
| 2 | O1-C2-N3-C4 0°; C2-N3-C4-C5 -1°; O1-C2-C13-C14 -59°; C2 on C13 equatorial | 0.045 |
| 3 | O1-C2-N3-C4 0°; C2-N3-C4-C5 -179°; O1-C2-C13-C14 127°; C2 on C13 equatorial | 0.051 |
| 4 | O1-C2-N3-C4 0°; C2-N3-C4-C5 1°; O1-C2-C13-C14 171°; C2 on C13 equatorial | 0.082 |
| 5 | O1-C2-N3-C4 0°; C2-N3-C4-C5 3°; O1-C2-C13-C14 8°; C2 on C13 axial | 0.106 |

### O=C(Nc1ccc2ncsc2c1)Nc1nnno1

| conformer | shape | relative energy (eV) |
| --- | --- | --- |
| 1 | O1-C2-N3-C4 0°; C2-N3-C4-C5 -179°; O1-C2-N13-C14 180°; C2-N13-C14-N15 1°; hydrogen bond N3-H···N15 1.94 Å | 0.000 |
| 2 | O1-C2-N3-C4 0°; C2-N3-C4-C5 0°; O1-C2-N13-C14 -180°; C2-N13-C14-N15 0°; hydrogen bond N3-H···N15 1.93 Å | 0.038 |
| 3 | O1-C2-N3-C4 0°; C2-N3-C4-C5 180°; O1-C2-N13-C14 -180°; C2-N13-C14-N15 180° | 0.165 |
| 4 | O1-C2-N3-C4 0°; C2-N3-C4-C5 -1°; O1-C2-N13-C14 -180°; C2-N13-C14-N15 -180° | 0.207 |
| 5 | O1-C2-N3-C4 0°; C2-N3-C4-C5 180°; O1-C2-N13-C14 0°; C2-N13-C14-N15 -180° | 0.340 |

### O=C(Nc1ccc2nn[nH]c2c1)c1ccccc1

| conformer | shape | relative energy (eV) |
| --- | --- | --- |
| 1 | O1-C2-N3-C4 1°; C2-N3-C4-C5 -175°; O1-C2-C13-C14 25° | 0.000 |
| 2 | O1-C2-N3-C4 0°; C2-N3-C4-C5 -16°; O1-C2-C13-C14 -25° | 0.091 |
| 3 | O1-C2-N3-C4 158°; C2-N3-C4-C5 150°; O1-C2-C13-C14 141° | 0.183 |
| 4 | O1-C2-N3-C4 -159°; C2-N3-C4-C5 35°; O1-C2-C13-C14 35° | 0.205 |